**Enthalpies of isomers, calculated (isolated molecules, 298.15 K)**

C12H15NO (±0.03 eV):

isomer: relative enthalpy (eV)
CC(C)CC(=O)/C=C/c1ccncc1: 0.000
CN(C)CC(=O)/C=C/c1ccccc1: 0.507
CN(C)/C=C/C=C\Oc1ccccc1: 1.190
CN(C)/C=C/C=C/C=C/c1ccco1: 1.658

C7H12O5 (±0.01 eV):

COC(=O)C[C@@](O)(OC)[C@@H]1CO1: 0.000
COC(=O)C[C@@](O)(OC)[C@H]1CO1: 0.045

C15H21N3O2 (±0.013 eV):

CCOc1cc(C(=O)[C@@H]2CC[C@@H]3NCC[C@@H]3C2)cnn1: 0.000
CCOc1cc(C(=O)[C@@H]2CC[C@H]3NCC[C@H]3C2)cnn1: 0.028
CCOc1cc(C(=O)[C@@H]2CC[C@H]3NCC[C@@H]3C2)cnn1: 0.032
CCOc1cc(C(=O)[C@@H]2CC[C@@H]3NCC[C@H]3C2)cnn1: 0.075